Computed reaction energies (isolated molecules, 298.15 K, from a machine-learned potential, ±0.9 kcal/mol)

reaction: type | reaction enthalpy (kcal/mol)
CCOC(=O)c1cccc(C(C)(C)C)c1 + ClCl → CCOC(=O)c1cc(Cl)cc(C(C)(C)C)c1 + Cl: chlorination of the aromatic ring | -29.4
CCOC(=O)c1cccc(C(C)(C)C)c1 + ClCl → CCOC(=O)c1ccc(Cl)c(C(C)(C)C)c1 + Cl: chlorination of the aromatic ring | -26.0